# Calculated heats of reaction (isolated molecules, 298.15 K, ±3 kJ/mol)

reaction: type, heat of reaction (kJ/mol), ΔG (kJ/mol)
- O=[N+]([O-])c1sc(-c2ccccc2)nc1C(F)(F)F + O (water) ⇌ FC(F)(F)c1csc(-c2ccccc2)n1 + O[N+](=O)[O-] (nitric acid): reverse of the nitration of the aromatic ring with nitric acid, 72.6, 65.6
- FC(F)(F)c1nc(-c2ccccc2)sc1Cl + Cl (hydrogen chloride) ⇌ FC(F)(F)c1csc(-c2ccccc2)n1 + ClCl (chlorine): reverse of the chlorination of the aromatic ring, 89.3, 87.2
- Cc1csc(-c2ccccc2)n1 + FC(F)F (fluoroform) ⇌ FC(F)(F)c1csc(-c2ccccc2)n1 + C (methane): reverse of the exchange of groups with methane, -9.6, -1.0
- O=[N+]([O-])c1ccccc1-c1nc(C(F)(F)F)cs1 + O (water) ⇌ FC(F)(F)c1csc(-c2ccccc2)n1 + O[N+](=O)[O-] (nitric acid): reverse of the nitration of the aromatic ring with nitric acid, 95.6, 88.6
- Cc1csc(C(F)(F)F)n1 + FC(F)F (fluoroform) ⇌ FC(F)(F)c1csc(C(F)(F)F)n1 + C (methane): reverse of the exchange of groups with methane, -4.2, 4.3
- Cc1nc(C(F)(F)F)cs1 + FC(F)F (fluoroform) ⇌ FC(F)(F)c1csc(C(F)(F)F)n1 + C (methane): reverse of the exchange of groups with methane, 11.7, 22.1
- O=[N+]([O-])c1sc(C(F)(F)F)nc1C(F)(F)F + O (water) ⇌ FC(F)(F)c1csc(C(F)(F)F)n1 + O[N+](=O)[O-] (nitric acid): reverse of the nitration of the aromatic ring with nitric acid, 59.3, 52.3
- FC(F)(F)c1nc(C(F)(F)F)c(Cl)s1 + Cl (hydrogen chloride) ⇌ FC(F)(F)c1csc(C(F)(F)F)n1 + ClCl (chlorine): reverse of the chlorination of the aromatic ring, 84.5, 82.2
- Cc1csc(C2CC2)n1 + FC(F)F (fluoroform) ⇌ FC(F)(F)c1csc(C2CC2)n1 + C (methane): reverse of the exchange of groups with methane, -11.7, -3.4
- FC(F)(F)c1nc(C2CC2)sc1Cl + Cl (hydrogen chloride) ⇌ FC(F)(F)c1csc(C2CC2)n1 + ClCl (chlorine): reverse of the chlorination of the aromatic ring, 88.3, 85.8
- FC(F)(F)c1csc(C2CC2Cl)n1 + Cl (hydrogen chloride) ⇌ FC(F)(F)c1csc(C2CC2)n1 + ClCl (chlorine): reverse of the chlorination of a saturated carbon, 114.9, 112.1
- O=[N+]([O-])c1sc(C2CC2)nc1C(F)(F)F + O (water) ⇌ FC(F)(F)c1csc(C2CC2)n1 + O[N+](=O)[O-] (nitric acid): reverse of the nitration of the aromatic ring with nitric acid, 74.0, 66.5
- O=[N+]([O-])c1nc(C(F)(F)F)cs1 + O (water) ⇌ FC(F)(F)c1cscn1 + O[N+](=O)[O-] (nitric acid): reverse of the nitration of the aromatic ring with nitric acid, 89.7, 84.1
- FC(F)(F)c1csc(Cl)n1 + Cl (hydrogen chloride) ⇌ FC(F)(F)c1cscn1 + ClCl (chlorine): reverse of the chlorination of the aromatic ring, 108.7, 106.4
- Cc1cscn1 + FC(F)F (fluoroform) ⇌ FC(F)(F)c1cscn1 + C (methane): reverse of the exchange of groups with methane, -8.2, -0.6
- O=[N+]([O-])c1scnc1C(F)(F)F + O (water) ⇌ FC(F)(F)c1cscn1 + O[N+](=O)[O-] (nitric acid): reverse of the nitration of the aromatic ring with nitric acid, 68.0, 60.6
- O=[N+]([O-])c1sc(Br)nc1F + O (water) ⇌ Fc1csc(Br)n1 + O[N+](=O)[O-] (nitric acid): reverse of the nitration of the aromatic ring with nitric acid, 83.4, 78.4
- Fc1nc(Br)sc1Cl + Cl (hydrogen chloride) ⇌ Fc1csc(Br)n1 + ClCl (chlorine): reverse of the chlorination of the aromatic ring, 93.8, 92.4
- Fc1csc(Cl)n1 + Br (hydrogen bromide) ⇌ Fc1csc(Br)n1 + Cl (hydrogen chloride): reverse of the exchange of bromine for chlorine, -4.6, -4.7
- O=[N+]([O-])c1sc(C(F)(F)F)nc1F + O (water) ⇌ Fc1csc(C(F)(F)F)n1 + O[N+](=O)[O-] (nitric acid): reverse of the nitration of the aromatic ring with nitric acid, 76.9, 71.8
- Fc1nc(C(F)(F)F)sc1Cl + Cl (hydrogen chloride) ⇌ Fc1csc(C(F)(F)F)n1 + ClCl (chlorine): reverse of the chlorination of the aromatic ring, 92.7, 91.1
- Fc1nc(C2CC2)sc1Cl + Cl (hydrogen chloride) ⇌ Fc1csc(C2CC2)n1 + ClCl (chlorine): reverse of the chlorination of the aromatic ring, 95.1, 93.3
- Fc1csc(C2CC2Cl)n1 + Cl (hydrogen chloride) ⇌ Fc1csc(C2CC2)n1 + ClCl (chlorine): reverse of the chlorination of a saturated carbon, 115.4, 113.2
- CCCc1nc(F)cs1 ⇌ Fc1csc(C2CC2)n1 + [H][H] (hydrogen): reverse of the opening of the three-membered ring with hydrogen, 145.3, 113.8
- O=[N+]([O-])c1sc(C2CC2)nc1F + O (water) ⇌ Fc1csc(C2CC2)n1 + O[N+](=O)[O-] (nitric acid): reverse of the nitration of the aromatic ring with nitric acid, 91.5, 85.8
- O=[N+]([O-])c1ccc(Cc2nc(F)cs2)cc1 + O (water) ⇌ Fc1csc(Cc2ccccc2)n1 + O[N+](=O)[O-] (nitric acid): reverse of the nitration of the aromatic ring with nitric acid, 127.4, 120.6
- Fc1nc(Cc2ccccc2)sc1Cl + Cl (hydrogen chloride) ⇌ Fc1csc(Cc2ccccc2)n1 + ClCl (chlorine): reverse of the chlorination of the aromatic ring, 95.8, 93.5
- Fc1csc(Cc2ccc(Cl)cc2)n1 + Cl (hydrogen chloride) ⇌ Fc1csc(Cc2ccccc2)n1 + ClCl (chlorine): reverse of the chlorination of the aromatic ring, 122.9, 120.0